**Computed enthalpies of homolysis of C=COC(C=CP(C)C)S(C)=O (isolated molecules, 298.15 K, some bonds left out, from a machine-learned potential, ±2 kJ/mol)**

{"bond": "C-O", "radicals_formed": "C=C[O] + CP(C)C=C[CH]S(C)=O", "enthalpy_of_homolysis_kj_per_mol": 211.6}
{"bond": "C-C", "radicals_formed": "C=CO[CH]S(C)=O + [CH]=CP(C)C", "enthalpy_of_homolysis_kj_per_mol": 417.7}
{"bond": "C-P", "radicals_formed": "[CH]=CC(OC=C)S(C)=O + C[P]C", "enthalpy_of_homolysis_kj_per_mol": 363.0}
{"bond": "C-P", "radicals_formed": "C=COC(C=C[P]C)S(C)=O + [CH3] (methyl radical)", "enthalpy_of_homolysis_kj_per_mol": 296.8}
{"bond": "C-S", "radicals_formed": "C=CO[CH]C=CP(C)C + C[S]=O", "enthalpy_of_homolysis_kj_per_mol": 151.7}
{"bond": "C-S", "radicals_formed": "C=COC(C=CP(C)C)[S]=O + [CH3] (methyl radical)", "enthalpy_of_homolysis_kj_per_mol": 236.6}
{"bond": "C-H", "radicals_formed": "[CH]=COC(C=CP(C)C)S(C)=O + [H] (hydrogen atom)", "enthalpy_of_homolysis_kj_per_mol": 480.8}
{"bond": "C-H", "radicals_formed": "C=[C]OC(C=CP(C)C)S(C)=O + [H] (hydrogen atom)", "enthalpy_of_homolysis_kj_per_mol": 469.3}
{"bond": "C-H", "radicals_formed": "C=CO[C](C=CP(C)C)S(C)=O + [H] (hydrogen atom)", "enthalpy_of_homolysis_kj_per_mol": 355.2}
{"bond": "C-H", "radicals_formed": "C=COC([C]=CP(C)C)S(C)=O + [H] (hydrogen atom)", "enthalpy_of_homolysis_kj_per_mol": 453.9}
{"bond": "C-H", "radicals_formed": "C=COC(C=[C]P(C)C)S(C)=O + [H] (hydrogen atom)", "enthalpy_of_homolysis_kj_per_mol": 433.3}
{"bond": "C-H", "radicals_formed": "[CH2]P(C)C=CC(OC=C)S(C)=O + [H] (hydrogen atom)", "enthalpy_of_homolysis_kj_per_mol": 415.3}
{"bond": "C-H", "radicals_formed": "[CH2]S(=O)C(C=CP(C)C)OC=C + [H] (hydrogen atom)", "enthalpy_of_homolysis_kj_per_mol": 426.6}